Bond lengths and angles, computed (gas phase, atoms numbered as in the SMILES, hydrogens last)

CN[C@]1(C(=O)OC)Cc2cc(C)[nH]c2C1:

bond: length (Å)
C1-N2: 1.458
N2-C3: 1.457
C3-C4: 1.537
C4=O5: 1.204
C4-O6: 1.347
O6-C7: 1.431
C3-C8: 1.561
C8-C9: 1.497
C9:C10: 1.424
C10:C11: 1.378
C11-C12: 1.489
C11:N13: 1.381
N13:C14: 1.367
C14-C15: 1.489
C15-C3: 1.553
C14:C9: 1.360
C1-H16: 1.089
C1-H17: 1.098
C1-H18: 1.087
N2-H19: 1.012
C7-H20: 1.087
C7-H21: 1.087
C7-H22: 1.084
C8-H23: 1.089
C8-H24: 1.093
C10-H25: 1.077
C12-H26: 1.091
C12-H27: 1.091
C12-H28: 1.087
N13-H29: 1.002
C15-H30: 1.092
C15-H31: 1.089

angle: value (degrees)
C1-N2-C3: 113.8
N2-C3-C4: 111.1
N2-C3-C8: 110.2
N2-C3-C15: 111.9
C4-C3-C8: 108.2
C4-C3-C15: 108.4
C8-C3-C15: 106.9
C3-C4-O5: 126.7
C3-C4-O6: 110.5
O5-C4-O6: 122.8
C4-O6-C7: 114.5
C3-C8-C9: 102.1
C8-C9-C10: 142.0
C8-C9-C14: 110.3

O=C(COCc1cc[nH]c1)c1ccnnn1:

bond: length (Å)
O1=C2: 1.209
C2-C3: 1.525
C3-O4: 1.408
O4-C5: 1.427
C5-C6: 1.492
C6:C7: 1.426
C7:C8: 1.372
C8:N9: 1.372
N9:C10: 1.365
C2-C11: 1.506
C11:C12: 1.383
C12:C13: 1.379
C13:N14: 1.338
N14:N15: 1.322
N15:N16: 1.322
C10:C6: 1.377
N16:C11: 1.336
C3-H17: 1.090
C3-H18: 1.091
C5-H19: 1.095
C5-H20: 1.088
C7-H21: 1.076
C8-H22: 1.075
N9-H23: 1.003
C10-H24: 1.076
C12-H25: 1.079
C13-H26: 1.081

angle: value (degrees)
O1-C2-C3: 121.5
O1-C2-C11: 118.6
C3-C2-C11: 119.9
C2-C3-O4: 110.8
C3-O4-C5: 112.6
O4-C5-C6: 114.1
C5-C6-C7: 127.8
C5-C6-C10: 125.4
C7-C6-C10: 106.9
C6-C7-C8: 107.5
C7-C8-N9: 107.9
C8-N9-C10: 109.6
N9-C10-C6: 108.2
C2-C11-C12: 120.0

CC(=O)OC[C@](N)(O)[SiH3]:

bond: length (Å)
C1-C2: 1.496
C2=O3: 1.208
C2-O4: 1.343
O4-C5: 1.443
C5-C6: 1.516
C6-N7: 1.440
C6-O8: 1.439
C6-Si9: 1.905
C1-H10: 1.088
C1-H11: 1.088
C1-H12: 1.084
C5-H13: 1.089
C5-H14: 1.086
N7-H15: 1.011
N7-H16: 1.014
O8-H17: 0.965
Si9-H18: 1.474
Si9-H19: 1.475
Si9-H20: 1.477

angle: value (degrees)
C1-C2-O3: 125.2
C1-C2-O4: 111.1
O3-C2-O4: 123.7
C2-O4-C5: 116.3
O4-C5-C6: 111.7
C5-C6-N7: 108.9
C5-C6-O8: 111.1
C5-C6-Si9: 110.8
N7-C6-O8: 110.4
N7-C6-Si9: 108.4
O8-C6-Si9: 107.2

N#CC[C@H]1CCC=C[C@H]1c1cccs1:

bond: length (Å)
N1#C2: 1.156
C2-C3: 1.463
C3-C4: 1.530
C4-C5: 1.523
C5-C6: 1.524
C6-C7: 1.500
C7=C8: 1.334
C8-C9: 1.506
C9-C10: 1.507
C10:C11: 1.370
C11:C12: 1.422
C12:C13: 1.365
C13:S14: 1.712
C9-C4: 1.545
S14:C10: 1.725
C3-H15: 1.091
C3-H16: 1.090
C4-H17: 1.094
C5-H18: 1.093
C5-H19: 1.092
C6-H20: 1.095
C6-H21: 1.091
C7-H22: 1.083
C8-H23: 1.083
C9-H24: 1.094
C11-H25: 1.080
C12-H26: 1.079
C13-H27: 1.077

angle: value (degrees)
N1-C2-C3: 177.9
C2-C3-C4: 112.1
C3-C4-C5: 110.5
C3-C4-C9: 112.7
C5-C4-C9: 111.2
C4-C5-C6: 110.5
C5-C6-C7: 111.8
C6-C7-C8: 123.8
C7-C8-C9: 123.9
C8-C9-C10: 111.2
C8-C9-C4: 110.2
C10-C9-C4: 114.2
C9-C10-C11: 127.4
C9-C10-S14: 122.2

N#CC[C@H]1CCC=C[C@@H]1c1cccs1:

bond: length (Å)
N1#C2: 1.157
C2-C3: 1.464
C3-C4: 1.532
C4-C5: 1.524
C5-C6: 1.524
C6-C7: 1.500
C7=C8: 1.334
C8-C9: 1.509
C9-C10: 1.500
C10:C11: 1.367
C11:C12: 1.424
C12:C13: 1.364
C13:S14: 1.714
C9-C4: 1.536
S14:C10: 1.725
C3-H15: 1.090
C3-H16: 1.090
C4-H17: 1.095
C5-H18: 1.093
C5-H19: 1.092
C6-H20: 1.094
C6-H21: 1.091
C7-H22: 1.083
C8-H23: 1.083
C9-H24: 1.097
C11-H25: 1.080
C12-H26: 1.079
C13-H27: 1.077

angle: value (degrees)
N1-C2-C3: 178.2
C2-C3-C4: 112.1
C3-C4-C5: 112.5
C3-C4-C9: 111.7
C5-C4-C9: 109.7
C4-C5-C6: 110.5
C5-C6-C7: 111.6
C6-C7-C8: 123.4
C7-C8-C9: 123.6
C8-C9-C10: 112.0
C8-C9-C4: 110.4
C10-C9-C4: 112.0
C9-C10-C11: 127.8
C9-C10-S14: 121.5

Clc1cc2cccc(C3CC3)c2[nH]1:

bond: length (Å)
Cl1-C2: 1.706
C2:C3: 1.363
C3:C4: 1.435
C4:C5: 1.401
C5:C6: 1.383
C6:C7: 1.406
C7:C8: 1.387
C8-C9: 1.487
C9-C10: 1.510
C10-C11: 1.504
C8:C12: 1.397
C12:N13: 1.376
N13:C2: 1.372
C12:C4: 1.410
C11-C9: 1.499
C3-H14: 1.075
C5-H15: 1.081
C6-H16: 1.081
C7-H17: 1.082
C9-H18: 1.083
C10-H19: 1.080
C10-H20: 1.080
C11-H21: 1.079
C11-H22: 1.079
N13-H23: 1.003

angle: value (degrees)
Cl1-C2-C3: 129.6
Cl1-C2-N13: 119.4
C3-C2-N13: 111.0
C2-C3-C4: 105.9
C3-C4-C5: 134.0
C3-C4-C12: 107.2
C5-C4-C12: 118.8
C4-C5-C6: 118.5
C5-C6-C7: 121.4
C6-C7-C8: 121.8
C7-C8-C9: 123.4
C7-C8-C12: 116.0
C9-C8-C12: 120.6
C8-C9-C10: 119.5